# Calculated bond dissociation enthalpies (isolated molecules, 298.15 K, ±0.5 kcal/mol)

## OCC1CNC(NO)C1

| bond | radicals formed | bond dissociation enthalpy (kcal/mol) |
| --- | --- | --- |
| C-O | [OH] + [CH2]C1CNC(NO)C1 | 96.6 |
| C-C | [CH2]O + ONC1C[CH]CN1 | 86.7 |
| C-N | OCC1C[CH]NC1 + [NH]O | 68.4 |
| N-O | [NH]C1CC(CO)CN1 + [OH] | 63.8 |
| O-H | [O]CC1CNC(NO)C1 + [H] | 107.6 |
| C-H | O[CH]C1CNC(NO)C1 + [H] | 94.4 |
| C-H | OC[C]1CNC(NO)C1 + [H] | 99.0 |
| C-H | OCC1[CH]NC(NO)C1 + [H] | 91.6 |
| N-H | OCC1C[N]C(NO)C1 + [H] | 98.3 |
| C-H | OCC1CN[C](NO)C1 + [H] | 93.2 |
| N-H | OCC1CNC([N]O)C1 + [H] | 82.7 |
| O-H | [O]NC1CC(CO)CN1 + [H] | 76.2 |
| C-H | OCC1[CH]C(NO)NC1 + [H] | 98.9 |

## OCC1COCC1Cl

| bond | radicals formed | bond dissociation enthalpy (kcal/mol) |
| --- | --- | --- |
| C-O | [OH] + [CH2]C1COCC1Cl | 95.0 |
| C-C | [CH2]O + ClC1[CH]COC1 | 85.9 |
| C-Cl | OCC1[CH]COC1 + [Cl] | 83.4 |
| O-H | [O]CC1COCC1Cl + [H] | 106.1 |
| C-H | O[CH]C1COCC1Cl + [H] | 93.8 |
| C-H | OC[C]1COCC1Cl + [H] | 95.8 |
| C-H | OCC1[CH]OCC1Cl + [H] | 94.7 |
| C-H | OCC1CO[CH]C1Cl + [H] | 90.6 |
| C-H | OCC1COC[C]1Cl + [H] | 96.6 |

## OCC=Cc1nnns1

| bond | radicals formed | bond dissociation enthalpy (kcal/mol) |
| --- | --- | --- |
| C-O | [OH] + [CH2]C=Cc1nnns1 | 75.1 |
| C-C | [CH2]O + [CH]=Cc1nnns1 | 98.9 |
| C-C | [CH]=CCO + [c]1nnns1 | 122.1 |
| O-H | [O]CC=Cc1nnns1 + [H] | 105.8 |
| C-H | O[CH]C=Cc1nnns1 + [H] | 68.6 |
| C-H | OC[C]=Cc1nnns1 + [H] | 108.1 |
| C-H | OCC=[C]c1nnns1 + [H] | 109.4 |

## OCCC1CCC(F)C1

| bond | radicals formed | bond dissociation enthalpy (kcal/mol) |
| --- | --- | --- |
| C-O | [OH] + [CH2]CC1CCC(F)C1 | 94.1 |
| C-C | [CH2]O + [CH2]C1CCC(F)C1 | 86.2 |
| C-C | [CH2]CO + FC1C[CH]CC1 | 86.4 |
| C-F | OCCC1C[CH]CC1 + [F] | 112.8 |
| O-H | [O]CCC1CCC(F)C1 + [H] | 104.9 |
| C-H | O[CH]CC1CCC(F)C1 + [H] | 95.0 |
| C-H | OC[CH]C1CCC(F)C1 + [H] | 99.7 |
| C-H | OCC[C]1CCC(F)C1 + [H] | 93.7 |
| C-H | OCCC1[CH]CC(F)C1 + [H] | 97.5 |
| C-H | OCCC1C[CH]C(F)C1 + [H] | 97.7 |
| C-H | OCCC1CC[C](F)C1 + [H] | 98.5 |
| C-H | OCCC1[CH]C(F)CC1 + [H] | 96.9 |

## OCCC1CCCCN1

| bond | radicals formed | bond dissociation enthalpy (kcal/mol) |
| --- | --- | --- |
| C-O | [OH] + [CH2]CC1CCCCN1 | 96.1 |
| C-C | [CH2]O + [CH2]C1CCCCN1 | 89.4 |
| C-C | [CH2]CO + [CH]1CCCCN1 | 85.8 |
| O-H | [O]CCC1CCCCN1 + [H] | 107.2 |
| C-H | O[CH]CC1CCCCN1 + [H] | 92.7 |
| C-H | OC[CH]C1CCCCN1 + [H] | 100.6 |
| C-H | OCC[C]1CCCCN1 + [H] | 91.5 |
| C-H | OCCC1[CH]CCCN1 + [H] | 99.8 |
| C-H | OCCC1C[CH]CCN1 + [H] | 99.7 |
| C-H | OCCC1CC[CH]CN1 + [H] | 101.2 |
| C-H | OCCC1CCC[CH]N1 + [H] | 93.7 |
| N-H | OCCC1CCCC[N]1 + [H] | 94.9 |

## OCCC1CCCCO1

| bond | radicals formed | bond dissociation enthalpy (kcal/mol) |
| --- | --- | --- |
| C-O | [OH] + [CH2]CC1CCCCO1 | 96.3 |
| C-C | [CH2]O + [CH2]C1CCCCO1 | 89.7 |
| C-C | [CH2]CO + [CH]1CCCCO1 | 90.5 |
| O-H | [O]CCC1CCCCO1 + [H] | 106.7 |
| C-H | O[CH]CC1CCCCO1 + [H] | 93.5 |
| C-H | OC[CH]C1CCCCO1 + [H] | 101.1 |
| C-H | OCC[C]1CCCCO1 + [H] | 95.5 |
| C-H | OCCC1[CH]CCCO1 + [H] | 100.6 |
| C-H | OCCC1C[CH]CCO1 + [H] | 99.1 |
| C-H | OCCC1CC[CH]CO1 + [H] | 100.4 |
| C-H | OCCC1CCC[CH]O1 + [H] | 96.7 |

## OCCC1CCCNC1

| bond | radicals formed | bond dissociation enthalpy (kcal/mol) |
| --- | --- | --- |
| C-O | [OH] + [CH2]CC1CCCNC1 | 93.3 |
| C-C | [CH2]O + [CH2]C1CCCNC1 | 86.0 |
| C-C | [CH2]CO + [CH]1CCCNC1 | 89.4 |
| O-H | [O]CCC1CCCNC1 + [H] | 104.6 |
| C-H | O[CH]CC1CCCNC1 + [H] | 90.5 |
| C-H | OC[CH]C1CCCNC1 + [H] | 99.8 |
| C-H | OCC[C]1CCCNC1 + [H] | 94.8 |
| C-H | OCCC1[CH]CCNC1 + [H] | 96.3 |
| C-H | OCCC1C[CH]CNC1 + [H] | 100.1 |
| C-H | OCCC1CC[CH]NC1 + [H] | 91.8 |
| N-H | OCCC1CCC[N]C1 + [H] | 95.1 |
| C-H | OCCC1[CH]NCCC1 + [H] | 91.8 |